Calculated reaction enthalpies from bond strengths (gas phase, 298.15 K, bond dissociation enthalpies in kcal/mol, machine-learned potential, ±0.6 kcal/mol)

C#CC(Cl)NC(=O)c1ccccc1 + Br (hydrogen bromide) → O=C(NC(Cl)Br)c1ccccc1 + C#C (acetylene)
Broken: C-C in C#CC(Cl)NC(=O)c1ccccc1 115.3, Br-H in Br (hydrogen bromide) 87.2
Formed: C-Br in O=C(NC(Cl)Br)c1ccccc1 61.0, C-H in C#C (acetylene) 133.2
ΔH = 202.5 - 194.2 = 8.3 kcal/mol

C#CC(F)NC(=O)c1ccccc1 + N (ammonia) → NC(F)NC(=O)c1ccccc1 + C#C (acetylene)
Broken: C-C in C#CC(F)NC(=O)c1ccccc1 120.2, N-H in N (ammonia) 107.2
Formed: C-N in NC(F)NC(=O)c1ccccc1 93.1, C-H in C#C (acetylene) 133.2
ΔH = 227.4 - 226.3 = 1.1 kcal/mol

C#CC(NC(=O)c1ccccc1)C(C)(C)C + C (methane) → C#CC(C)NC(=O)c1ccccc1 + CC(C)C (isobutane)
Broken: C-C in C#CC(NC(=O)c1ccccc1)C(C)(C)C 70.9, C-H in C (methane) 104.7
Formed: C-C in C#CC(C)NC(=O)c1ccccc1 73.0, C-H in CC(C)C (isobutane) 96.8
ΔH = 175.6 - 169.8 = 5.8 kcal/mol

C#CC(NC(=O)c1ccccc1)C(F)(F)F + O (water) → O=C(O)c1ccccc1 (benzoic acid) + C#CC(N)C(F)(F)F
Broken: C-N in C#CC(NC(=O)c1ccccc1)C(F)(F)F 97.3, O-H in O (water) 118.6
Formed: C-O in O=C(O)c1ccccc1 (benzoic acid) 109.5, N-H in C#CC(N)C(F)(F)F 103.7
ΔH = 215.9 - 213.2 = 2.7 kcal/mol

C#CC(NC(=O)c1ccccc1)C(N)=O + N (ammonia) → NC(=O)C(N)NC(=O)c1ccccc1 + C#C (acetylene)
Broken: C-C in C#CC(NC(=O)c1ccccc1)C(N)=O 105.5, N-H in N (ammonia) 107.2
Formed: C-N in NC(=O)C(N)NC(=O)c1ccccc1 77.4, C-H in C#C (acetylene) 133.2
ΔH = 212.7 - 210.6 = 2.1 kcal/mol